# Calculated conformers (gas phase, atoms numbered as in the SMILES, hydrogens last, ±0.1 kcal/mol)

## Nc1ccc([C@@H]2[C@H]3C=CC=C[C@H]32)cc1

conformer: shape | ΔE (kcal/mol)
1: H15-N1-C2-C3 -155°; C4-C5-C6-C7 -141° | 0.00
2: H15-N1-C2-C3 27°; C4-C5-C6-C7 117° | 0.96

## O=C(O)[C@H]1[C@H]2C=CC=C[C@H]21

1: O1-C2-O3-H11 0°; O1-C2-C4-C5 -36° | 0.00
2: O1-C2-O3-H11 -180°; O1-C2-C4-C5 174° | 2.55

## O=C(O)[C@@H]1[C@H]2C=CC=C[C@H]21

1: O1-C2-O3-H11 0°; O1-C2-C4-C5 34° | 0.00
2: O1-C2-O3-H11 0°; O1-C2-C4-C5 -145° | 1.22
3: O1-C2-O3-H11 -180°; O1-C2-C4-C5 -144° | 8.17

## O=C[C@H]1[C@@H]2C=CC=C[C@H]12

conformer: shape; ΔE (kcal/mol)
1: O1-C2-C3-C4 -34°; 0.00
2: O1-C2-C3-C4 146°; 1.17

## C#CCC1C=CC=C1

1: C2-C3-C4-C5 -180°; 0.00
2: C2-C3-C4-C5 -59°; 1.04

## C1=CC([C@H]2CO2)C=C1

1: C2-C3-C4-C5 98°; 0.00
2: C2-C3-C4-C5 90°; 0.29
3: C2-C3-C4-C5 -24°; 2.02